## Computed conformers of NC[C@]1(Br)CCCC[C@@H]1/N=N/[C@]1(F)CCCCO1 (isolated molecules, atoms numbered as in the SMILES, hydrogens last, ±0.4 kJ/mol)

| conformer | shape | ΔE (kJ/mol) |
| --- | --- | --- |
| 1 | H19-N1-C2-C3 -60°; N1-C2-C3-Br4 -65°; C8-C9-N10-N11 120°; N10-N11-C12-F13 28°; C2 on C3 equatorial; Br4 on C3 axial; N10 on C9 axial; N11 on C12 equatorial; F13 on C12 axial | 0.00 |
| 2 | H19-N1-C2-C3 173°; N1-C2-C3-Br4 63°; C8-C9-N10-N11 107°; N10-N11-C12-F13 57°; C2 on C3 equatorial; Br4 on C3 axial; N10 on C9 axial; N11 on C12 equatorial; F13 on C12 axial | 7.63 |
| 3 | H19-N1-C2-C3 161°; N1-C2-C3-Br4 -65°; C8-C9-N10-N11 124°; N10-N11-C12-F13 47°; C2 on C3 equatorial; Br4 on C3 axial; N10 on C9 axial; N11 on C12 equatorial; F13 on C12 axial | 10.08 |
| 4 | H19-N1-C2-C3 70°; N1-C2-C3-Br4 -69°; C8-C9-N10-N11 -103°; N10-N11-C12-F13 167°; C2 on C3 equatorial; Br4 on C3 axial; N10 on C9 axial; N11 on C12 equatorial; F13 on C12 axial | 10.14 |
| 5 | H19-N1-C2-C3 72°; N1-C2-C3-Br4 167°; C8-C9-N10-N11 97°; N10-N11-C12-F13 66°; C2 on C3 equatorial; Br4 on C3 axial; N10 on C9 axial; N11 on C12 equatorial; F13 on C12 axial | 19.34 |